# Conformers of CCO[C@H]1[C@H](C)N[C@](/C=N/C2CCC2)(OC)[C@@H]1C(N)=O, calculated (isolated molecules, atoms numbered as in the SMILES, hydrogens last, ±0.4 kJ/mol)

| conformer | shape | energy above the lowest (kJ/mol) |
| --- | --- | --- |
| 1 | C1-C2-O3-C4 -172°; C2-O3-C4-C5 167°; N7-C8-C9-N10 10°; C9-N10-C11-C12 -129°; N7-C8-O15-C16 55°; hydrogen bond N7-H···N10 2.20 Å; hydrogen bond N19-H···O15 2.05 Å | 0.00 |
| 2 | C1-C2-O3-C4 -171°; C2-O3-C4-C5 168°; N7-C8-C9-N10 9°; C9-N10-C11-C12 131°; N7-C8-O15-C16 55°; hydrogen bond N7-H···N10 2.20 Å; hydrogen bond N19-H···O15 2.04 Å | 2.84 |
| 3 | C1-C2-O3-C4 -80°; C2-O3-C4-C5 148°; N7-C8-C9-N10 125°; C9-N10-C11-C12 126°; N7-C8-O15-C16 -57°; hydrogen bond N19-H···N10 2.09 Å | 8.42 |
| 4 | C1-C2-O3-C4 179°; C2-O3-C4-C5 74°; N7-C8-C9-N10 -12°; C9-N10-C11-C12 -18°; N7-C8-O15-C16 57°; hydrogen bond N19-H···N7 2.16 Å | 9.41 |